# Proton affinities of C1=CC(C2CO2)C=CN1, computed (isolated molecules, 298.15 K, from a machine-learned potential, ±0.5 kcal/mol)

ion formed: atom | proton affinity (kcal/mol)
- C1=CC(C2CO2)C=C[NH2+]1: N | 211.8
- C1=CC(C2C[OH+]2)C=CN1: O | 205.3